Computed acidities (isolated molecules, 298.15 K, from a machine-learned potential, ±2 kJ/mol)

**Cc1ccncc1C(=O)O**

ion formed: atom, deprotonation enthalpy (kJ/mol)
Cc1ccncc1C(=O)[O-]: O, 1406.8

**C=COC(=O)CC**

C=COC(=O)[CH-]C: C, 1521.3

**OCc1cc(Cl)cc(CO)c1**

[O-]Cc1cc(Cl)cc(CO)c1: O, 1511.8

**CS(=O)(=O)CC(CN)S(C)(=O)=O**

CS(=O)(=O)C[C-](CN)S(C)(=O)=O: C, 1444.1
CS(=O)(=O)[CH-]C(CN)S(C)(=O)=O: C, 1463.4
[CH2-]S(=O)(=O)CC(CN)S(C)(=O)=O: C, 1479.4
[CH2-]S(=O)(=O)C(CN)CS(C)(=O)=O: C, 1487.6
CS(=O)(=O)CC(C[NH-])S(C)(=O)=O: N, 1541.4

**COCC(C=O)C=CC(=O)O**

COC[C-](C=O)C=CC(=O)O: C, 1368.4
COCC(C=O)C=CC(=O)[O-]: O, 1409.0